**Calculated geometry and vibrations (gas phase, Å, at the energy minimum)**

COC(=O)[C@@H]1N(C(=O)c2cscn2)C[C@H](F)CC[C@]1(F)OC, C13H16F2N2O4S

38
COC(=O)[C@@H]1N(C(=O)c2cscn2)C[C@H](F)CC[C@]1(F)OC
C 2.306 -2.959 -1.865
O 1.472 -2.317 -0.892
C 1.186 -1.044 -1.166
O 1.580 -0.463 -2.147
C 0.297 -0.450 -0.081
N -1.076 -0.302 -0.537
C -2.166 -0.482 0.270
O -3.249 -0.000 -0.034
C -2.073 -1.287 1.524
C -3.001 -1.116 2.513
S -2.703 -2.207 3.783
C -1.364 -2.836 2.906
N -1.145 -2.273 1.755
C -1.335 0.421 -1.780
C -1.587 1.914 -1.598
F -1.198 2.514 -2.803
C -0.805 2.545 -0.470
C 0.662 2.116 -0.374
C 0.891 0.860 0.450
F 0.260 1.073 1.686
O 2.215 0.556 0.689
C 3.019 1.586 1.251
H 1.802 -2.992 -2.828
H 3.243 -2.419 -1.969
H 2.475 -3.959 -1.485
H 0.308 -1.146 0.750
H -3.822 -0.421 2.518
H -0.763 -3.639 3.302
H -0.461 0.315 -2.416
H -2.188 -0.041 -2.270
H -2.648 2.121 -1.478
H -1.315 2.338 0.471
H -0.855 3.623 -0.623
H 1.220 2.915 0.111
H 1.098 1.964 -1.362
H 2.503 2.078 2.074
H 3.909 1.093 1.629
H 3.308 2.319 0.498

Frequencies (harmonic, cm-1): 18, 27, 34, 52, 68, 84, 90, 110, 128, 152, 166, 184, 195, 205, 215, 230, 247, 256, 284, 310, 328, 337, 365, 371, 393, 424, 466, 475, 494, 513, 557, 612, 628, 643, 656, 700, 756, 760, 780, 791, 821, 831, 848, 853, 892, 902, 914, 928, 955, 972, 1012, 1036, 1042, 1057, 1069, 1106, 1134, 1159, 1175, 1182, 1185, 1191, 1216, 1229, 1238, 1245, 1264, 1269, 1323, 1336, 1343, 1346, 1366, 1390, 1404, 1406, 1414, 1432, 1450, 1471, 1479, 1482, 1486, 1488, 1497, 1498, 1507, 1513, 1520, 1540, 1690, 1789, 3042, 3064, 3068, 3068, 3097, 3111, 3114, 3118, 3123, 3151, 3157, 3161, 3164, 3185, 3234, 3273
Zero-point energy: 772.4 kJ/mol
Entropy at 298.15 K (vibrations below 60 cm^-1 counted as 60): 631.2 J/(mol K)
Rotational constants (GHz): 0.334, 0.211, 0.182

COC(=O)[C@@H]1N[C@@H](C(=O)NCO)C[C@@H]([N+](=O)[O-])[C@]1(CC(F)F)SC, C12H19F2N3O6S

43
COC(=O)[C@@H]1N[C@@H](C(=O)NCO)C[C@@H]([N+](=O)[O-])[C@]1(CC(F)F)SC
C 0.310 3.798 -1.464
O 0.231 2.449 -0.976
C -1.020 2.002 -0.786
O -2.000 2.669 -0.977
C -1.085 0.565 -0.268
N -0.541 0.494 1.085
C 0.920 0.463 1.161
C 1.366 0.325 2.610
O 2.401 -0.250 2.915
N 0.562 0.908 3.524
C 0.899 0.790 4.925
O 0.839 -0.531 5.387
C 1.559 -0.606 0.285
C 1.039 -0.429 -1.135
N 1.703 -1.430 -2.036
O 1.677 -2.607 -1.700
O 2.221 -1.007 -3.058
C -0.501 -0.520 -1.232
C -1.017 -1.911 -0.828
C -2.516 -2.028 -0.694
F -2.912 -1.614 0.550
F -2.872 -3.333 -0.794
S -1.112 -0.042 -2.893
C -0.923 -1.527 -3.902
H -0.140 4.479 -0.748
H 1.367 4.001 -1.582
H -0.210 3.878 -2.414
H -2.153 0.393 -0.187
H -0.930 -0.331 1.531
H 1.277 1.440 0.828
H -0.338 1.241 3.220
H 1.897 1.203 5.067
H 0.177 1.366 5.496
H 1.571 -0.993 4.966
H 1.336 -1.603 0.663
H 2.642 -0.495 0.300
H 1.346 0.529 -1.542
H -0.586 -2.228 0.122
H -0.696 -2.646 -1.560
H -3.083 -1.459 -1.430
H -1.589 -2.324 -3.581
H -1.222 -1.208 -4.899
H 0.104 -1.875 -3.948

Frequencies (harmonic, cm-1): 27, 35, 41, 48, 60, 62, 72, 78, 88, 96, 114, 116, 132, 143, 154, 166, 183, 192, 202, 221, 230, 251, 257, 274, 293, 316, 346, 359, 380, 400, 427, 446, 482, 495, 499, 528, 542, 564, 598, 627, 694, 718, 725, 735, 744, 763, 792, 807, 826, 840, 887, 916, 923, 948, 980, 986, 992, 1007, 1046, 1065, 1073, 1078, 1094, 1098, 1116, 1122, 1137, 1148, 1153, 1184, 1192, 1220, 1223, 1248, 1268, 1276, 1288, 1307, 1334, 1345, 1362, 1363, 1370, 1373, 1383, 1394, 1407, 1412, 1418, 1442, 1445, 1471, 1478, 1486, 1492, 1496, 1498, 1506, 1508, 1509, 1552, 1606, 1734, 1800, 3056, 3066, 3066, 3072, 3078, 3086, 3108, 3129, 3141, 3144, 3146, 3150, 3158, 3160, 3166, 3188, 3497, 3626, 3796
Zero-point energy: 886.3 kJ/mol
Entropy at 298.15 K (vibrations below 60 cm^-1 counted as 60): 717.3 J/(mol K)
Rotational constants (GHz): 0.268, 0.161, 0.149

COC(=O)[C@@H]1N[C@@H](C(=O)O)O[C@]2(F)CC[C@@H](NO)[C@H]12, C10H15FN2O6

34
COC(=O)[C@@H]1N[C@@H](C(=O)O)O[C@]2(F)CC[C@@H](NO)[C@H]12
C -0.289 0.249 3.979
O -0.234 0.780 2.648
C 0.734 0.268 1.894
O 1.572 -0.504 2.297
C 0.685 0.732 0.455
N -0.278 1.799 0.232
C -0.508 2.092 -1.146
C 0.587 2.938 -1.810
O 0.423 3.465 -2.874
O 1.711 3.062 -1.086
O -0.770 0.951 -1.978
C 0.173 -0.068 -1.889
F 1.347 0.366 -2.489
C -0.392 -1.307 -2.572
C -0.891 -2.208 -1.422
C -0.789 -1.337 -0.161
N -0.703 -2.005 1.130
O 0.420 -2.892 1.138
C 0.439 -0.477 -0.448
H -0.488 -0.818 3.932
H 0.651 0.425 4.492
H -1.101 0.775 4.467
H 1.679 1.118 0.231
H -1.150 1.599 0.702
H -1.414 2.687 -1.229
H 2.310 3.601 -1.618
H 0.401 -1.781 -3.146
H -1.182 -1.007 -3.256
H -0.235 -3.068 -1.293
H -1.903 -2.573 -1.584
H -1.671 -0.693 -0.085
H -1.496 -2.630 1.228
H 1.043 -2.416 1.702
H 1.317 -1.124 -0.440

Frequencies (harmonic, cm-1): 43, 51, 69, 92, 102, 118, 145, 149, 170, 184, 191, 214, 245, 260, 301, 306, 328, 357, 371, 432, 465, 478, 509, 538, 547, 576, 610, 611, 635, 663, 678, 735, 747, 782, 809, 815, 841, 854, 871, 914, 949, 971, 995, 1008, 1019, 1037, 1069, 1080, 1108, 1124, 1150, 1174, 1184, 1195, 1209, 1221, 1224, 1240, 1263, 1296, 1307, 1315, 1328, 1331, 1343, 1355, 1366, 1380, 1387, 1392, 1422, 1437, 1478, 1485, 1496, 1507, 1510, 1511, 1521, 1772, 1828, 3037, 3068, 3071, 3084, 3089, 3096, 3120, 3124, 3147, 3155, 3184, 3496, 3563, 3727, 3765
Zero-point energy: 714.9 kJ/mol
Entropy at 298.15 K (vibrations below 60 cm^-1 counted as 60): 557.0 J/(mol K)
Rotational constants (GHz): 0.566, 0.341, 0.250

COC(=O)[C@@H]1N[C@H](C(=O)O)O[C@@]2(F)CC[C@@H](NO)[C@H]12, C10H15FN2O6

34
COC(=O)[C@@H]1N[C@H](C(=O)O)O[C@@]2(F)CC[C@@H](NO)[C@H]12
C -0.201 1.286 -3.734
O -0.031 0.318 -2.689
C 0.820 0.673 -1.731
O 1.428 1.717 -1.727
C 0.974 -0.358 -0.633
N 0.326 -1.629 -0.976
C -0.078 -2.368 0.171
C -0.704 -3.686 -0.243
O -0.379 -4.756 0.190
O -1.670 -3.505 -1.157
O -1.066 -1.715 1.005
C -0.948 -0.345 0.977
F -1.735 0.139 -0.090
C -1.416 0.350 2.242
C -0.552 1.631 2.319
C 0.328 1.642 1.058
N 1.560 2.392 1.233
O 2.446 1.610 2.060
C 0.461 0.151 0.729
H -0.928 0.855 -4.410
H -0.564 2.222 -3.318
H 0.746 1.458 -4.238
H 2.051 -0.516 -0.556
H -0.468 -1.468 -1.583
H 0.790 -2.594 0.791
H -2.023 -4.379 -1.365
H -1.244 -0.307 3.091
H -2.482 0.552 2.174
H 0.101 1.594 3.189
H -1.148 2.537 2.388
H -0.195 2.150 0.246
H 2.025 2.405 0.330
H 2.689 2.232 2.748
H 1.087 -0.287 1.510

Frequencies (harmonic, cm-1): 30, 46, 53, 69, 74, 100, 116, 123, 153, 162, 179, 208, 239, 254, 281, 305, 330, 341, 344, 382, 404, 447, 505, 522, 538, 575, 601, 611, 649, 653, 664, 731, 771, 783, 790, 818, 850, 881, 884, 931, 934, 970, 981, 986, 1025, 1044, 1085, 1104, 1120, 1159, 1163, 1186, 1186, 1203, 1210, 1222, 1225, 1242, 1264, 1293, 1296, 1306, 1318, 1340, 1345, 1354, 1362, 1379, 1382, 1402, 1413, 1436, 1482, 1485, 1497, 1506, 1506, 1512, 1524, 1779, 1837, 3053, 3064, 3072, 3076, 3081, 3085, 3090, 3127, 3148, 3157, 3189, 3488, 3548, 3777, 3845
Zero-point energy: 713.3 kJ/mol
Entropy at 298.15 K (vibrations below 60 cm^-1 counted as 60): 575.0 J/(mol K)
Rotational constants (GHz): 0.498, 0.322, 0.246

COC(=O)[C@@H]1N[C@@H](C(C)C)[C@@H](/N=C/C2CCCCC2)[C@@H]1OC, C17H30N2O3

52
COC(=O)[C@@H]1N[C@@H](C(C)C)[C@@H](/N=C/C2CCCCC2)[C@@H]1OC
C -4.180 0.523 2.851
O -3.564 0.742 1.576
C -3.162 2.007 1.370
O -3.339 2.898 2.161
C -2.459 2.189 0.035
N -2.886 1.334 -1.055
C -2.059 0.113 -1.141
C -1.581 -0.130 -2.577
C -2.784 -0.468 -3.452
C -0.814 1.045 -3.168
C -0.955 0.326 -0.086
N 0.360 -0.127 -0.483
C 0.997 -0.828 0.362
C 2.384 -1.320 0.113
C 2.431 -2.850 0.172
C 3.851 -3.371 -0.023
C 4.805 -2.765 1.000
C 4.768 -1.242 0.943
C 3.349 -0.718 1.139
C -0.965 1.825 0.176
O -0.404 2.076 1.435
C -0.133 3.449 1.655
H -4.429 -0.531 2.878
H -3.488 0.778 3.649
H -5.074 1.134 2.947
H -2.590 3.241 -0.218
H -3.872 1.129 -1.020
H -2.646 -0.761 -0.843
H -0.916 -0.998 -2.543
H -3.469 0.380 -3.497
H -2.471 -0.696 -4.471
H -3.331 -1.330 -3.066
H 0.106 1.230 -2.617
H -1.431 1.944 -3.149
H -0.551 0.837 -4.206
H -1.270 -0.150 0.850
H 0.551 -1.096 1.331
H 2.675 -0.991 -0.888
H 1.763 -3.267 -0.583
H 2.056 -3.178 1.148
H 3.862 -4.459 0.043
H 4.191 -3.110 -1.030
H 4.513 -3.093 2.002
H 5.820 -3.126 0.832
H 5.140 -0.909 -0.031
H 5.431 -0.816 1.697
H 3.326 0.370 1.068
H 3.004 -0.979 2.146
H -0.403 2.346 -0.607
H 0.522 3.840 0.871
H 0.372 3.520 2.614
H -1.053 4.034 1.691

Frequencies (harmonic, cm-1): 13, 31, 37, 40, 54, 69, 75, 95, 109, 119, 142, 155, 160, 178, 188, 229, 230, 231, 235, 254, 263, 269, 302, 315, 334, 342, 385, 390, 415, 431, 448, 456, 481, 524, 534, 560, 615, 621, 681, 725, 775, 800, 815, 826, 843, 849, 860, 896, 913, 923, 928, 933, 964, 976, 989, 994, 996, 1030, 1052, 1059, 1070, 1073, 1093, 1115, 1118, 1121, 1144, 1152, 1161, 1177, 1182, 1185, 1191, 1196, 1207, 1212, 1218, 1220, 1247, 1258, 1281, 1293, 1296, 1304, 1315, 1319, 1329, 1336, 1340, 1356, 1367, 1369, 1377, 1380, 1384, 1387, 1390, 1393, 1402, 1402, 1416, 1436, 1457, 1477, 1485, 1486, 1490, 1492, 1496, 1497, 1497, 1500, 1502, 1508, 1510, 1515, 1518, 1527, 1722, 1789, 2981, 2996, 3008, 3010, 3011, 3014, 3016, 3022, 3024, 3024, 3029, 3037, 3037, 3046, 3065, 3071, 3073, 3075, 3076, 3077, 3082, 3085, 3098, 3104, 3108, 3133, 3144, 3148, 3178, 3586
Zero-point energy: 1215.4 kJ/mol
Entropy at 298.15 K (vibrations below 60 cm^-1 counted as 60): 679.1 J/(mol K)
Rotational constants (GHz): 0.387, 0.150, 0.129

COC(=O)[C@@H]1N[C@@H](C(C)C)[C@@H](/N=C/C2CCCCC2)[C@H]1OC, C17H30N2O3

52
COC(=O)[C@@H]1N[C@@H](C(C)C)[C@@H](/N=C/C2CCCCC2)[C@H]1OC
C -2.587 -0.135 5.296
O -2.207 0.004 3.922
C -1.007 -0.513 3.624
O -0.310 -1.082 4.429
C -0.634 -0.285 2.183
N 0.201 -1.381 1.695
C 1.362 -0.825 0.964
C 1.717 -1.652 -0.265
C 2.003 -3.095 0.131
C 2.916 -1.052 -0.991
C 0.959 0.626 0.682
N 0.014 0.691 -0.411
C 0.273 1.484 -1.363
C -0.622 1.680 -2.552
C -1.904 0.849 -2.506
C -1.663 -0.636 -2.770
C -0.882 -0.859 -4.061
C 0.426 -0.075 -4.047
C 0.163 1.414 -3.845
C 0.230 0.982 1.976
O -0.458 2.194 1.849
C -0.673 2.857 3.080
H -1.866 0.362 5.940
H -3.561 0.333 5.376
H -2.640 -1.185 5.567
H -1.540 -0.174 1.587
H 0.517 -1.924 2.489
H 2.249 -0.795 1.613
H 0.847 -1.638 -0.926
H 1.143 -3.540 0.628
H 2.860 -3.146 0.807
H 2.238 -3.696 -0.748
H 3.785 -1.016 -0.330
H 2.718 -0.039 -1.342
H 3.183 -1.658 -1.857
H 1.826 1.278 0.524
H 1.194 2.087 -1.363
H -0.891 2.742 -2.542
H -2.582 1.240 -3.270
H -2.388 0.982 -1.538
H -1.110 -1.059 -1.930
H -2.621 -1.156 -2.815
H -0.683 -1.922 -4.201
H -1.484 -0.532 -4.915
H 0.977 -0.231 -4.977
H 1.060 -0.448 -3.237
H -0.419 1.793 -4.689
H 1.103 1.972 -3.831
H 0.971 1.042 2.784
H -1.114 3.822 2.844
H -1.357 2.301 3.723
H 0.271 3.014 3.608

Frequencies (harmonic, cm-1): 22, 28, 33, 49, 65, 73, 84, 90, 96, 115, 130, 154, 168, 190, 205, 219, 226, 234, 249, 252, 270, 283, 301, 317, 344, 355, 361, 391, 404, 412, 434, 456, 478, 494, 544, 582, 670, 683, 715, 749, 789, 794, 797, 838, 853, 863, 873, 887, 919, 930, 937, 951, 963, 974, 975, 997, 999, 1028, 1039, 1046, 1058, 1070, 1073, 1103, 1112, 1118, 1133, 1149, 1158, 1168, 1179, 1184, 1185, 1186, 1196, 1211, 1214, 1229, 1251, 1256, 1263, 1276, 1294, 1305, 1307, 1318, 1327, 1331, 1356, 1358, 1360, 1371, 1380, 1387, 1388, 1391, 1399, 1400, 1407, 1412, 1418, 1418, 1475, 1479, 1484, 1489, 1492, 1492, 1496, 1496, 1498, 1500, 1502, 1508, 1508, 1510, 1522, 1523, 1730, 1783, 2959, 2962, 2987, 3004, 3007, 3009, 3010, 3020, 3022, 3023, 3024, 3026, 3044, 3055, 3063, 3064, 3070, 3075, 3083, 3087, 3087, 3092, 3097, 3099, 3108, 3125, 3139, 3147, 3180, 3541
Zero-point energy: 1215.2 kJ/mol
Entropy at 298.15 K (vibrations below 60 cm^-1 counted as 60): 675.5 J/(mol K)
Rotational constants (GHz): 0.423, 0.173, 0.150